**Bonds broken and formed (calculated, isolated molecules, 298.15 K, bond dissociation enthalpies in kJ/mol, ±2 kJ/mol)**

C=CC(N=C=O)c1ccncc1 + hydrogen peroxide, OO -> Oc1ccncc1 + C=CC(O)N=C=O; broken C-C in C=CC(N=C=O)c1ccncc1 342.4, O-O in hydrogen peroxide, OO 209.5; formed C-O in Oc1ccncc1 470.1, C-O in C=CC(O)N=C=O 330.9; ΔH 551.9 - 801.0 = -249.1 kJ/mol